Tautomeric equilibria (calculated, isolated molecules, 298.15 K, machine-learned potential, ±3 kJ/mol):

tautomer A	tautomer B	ΔH (A to B) (kJ/mol)	ΔG (A to B) (kJ/mol)
CC(=O)OC1CCN(N(C)C)C1	C=C(O)OC1CCN(N(C)C)C1	107	110
O=C(O)CC(=O)C(F)(F)F	O=C(C=C(O)O)C(F)(F)F	11	16
O=C(O)CC(=O)C(F)(F)F	O=C(O)C=C(O)C(F)(F)F	-20	-15
C[Si](C)(C)C=Cc1cccc(S)c1	C[Si](C)(C)C=CC1=CC=CC(=S)C1	90	92
CC(=O)c1cccc(C=CCC(C)(C)C)c1	C=C(O)c1cccc(C=CCC(C)(C)C)c1	52	54
N#CCC(CC=O)CCCO	N#CCC(C=CO)CCCO	40	39
CCc1ccc(C(N)=O)cc1-c1ccccc1	CC=c1ccc(=C(N)O)cc1-c1ccccc1	162	159
CCc1ccc(C(N)=O)cc1-c1ccccc1	CCc1ccc(C(=N)O)cc1-c1ccccc1	47	49
CCc1ccc(C(N)=O)cc1-c1ccccc1	CC=C1C=CC(C(N)=O)C=C1c1ccccc1	116	113
CCc1ccc(C(N)=O)cc1-c1ccccc1	CC=C1C=CC(C(=N)O)C=C1c1ccccc1	165	164
C#CCCCCCOC(C)=O	C#CCCCCCOC(=C)O	109	113
N#Cc1ccc(C(Cl)CCCC(=O)O)cc1	N#Cc1ccc(C(Cl)CCC=C(O)O)cc1	104	104